Bonds broken and formed (calculated, isolated molecules, 298.15 K, bond dissociation enthalpies in kJ/mol, ±3 kJ/mol):

CCc1cccc2ccc(C(=O)O)cc12 + F -> CF + Cc1cccc2ccc(C(=O)O)cc12; broken C-C in CCc1cccc2ccc(C(=O)O)cc12 319.1, F-H in F 570.3; formed C-F in CF 461.5, C-H in Cc1cccc2ccc(C(=O)O)cc12 371.5; ΔH 889.4 - 833.0 = 56.4 kJ/mol

CCc1cccc2ccc(C(=O)OC)cc12 + C -> COC(C)=O + CCc1cccc2ccccc12; broken C-C in CCc1cccc2ccc(C(=O)OC)cc12 453.1, C-H in C 438.0; formed C-C in COC(C)=O 395.3, C-H in CCc1cccc2ccccc12 471.1; ΔH 891.1 - 866.4 = 24.7 kJ/mol

CCc1cccc2ccc(C(C)=O)cc12 + ClCl -> CC(=O)c1ccc2cccc(Cl)c2c1 + CCCl; broken C-C in CCc1cccc2ccc(C(C)=O)cc12 428.2, Cl-Cl in ClCl 242.0; formed C-Cl in CC(=O)c1ccc2cccc(Cl)c2c1 406.8, C-Cl in CCCl 354.2; ΔH 670.2 - 761.0 = -90.8 kJ/mol